## Geometry (computed, isolated molecules, Å, at the energy minimum)

### CN(CC(N)=O)C(=O)CF, C5H9FN2O2

19
CN(CC(N)=O)C(=O)CF
C -1.3114 0.6114 1.0195
N -0.2938 -0.2422 0.4235
C -0.7392 -1.1173 -0.6517
C -0.7542 -0.3744 -1.9840
N 0.4723 -0.2012 -2.5270
O -1.7889 0.0316 -2.4804
C 1.0276 -0.1677 0.6711
O 1.8699 -0.7275 -0.0283
C 1.5016 0.6531 1.8556
F 0.7154 0.4674 2.9783
H -0.8572 1.4278 1.5671
H -1.9400 0.0412 1.7019
H -1.9289 1.0210 0.2215
H -0.0717 -1.9748 -0.6952
H -1.7546 -1.4383 -0.4368
H 0.5513 0.3822 -3.3401
H 1.2879 -0.4375 -1.9820
H 1.5010 1.7154 1.6067
H 2.5129 0.3296 2.0804

Rotational constants (GHz): 2.528, 0.839, 0.691

### CC[C@@H]1N[C@@H]1c1ccc(Cl)cc1, C10H12ClN

24
CC[C@@H]1N[C@@H]1c1ccc(Cl)cc1
C 1.2010 1.8202 -1.5690
C 1.1146 1.8735 -0.0493
C -0.3051 2.0286 0.4126
N -0.6250 1.5821 1.7724
C -1.1988 0.8551 0.6322
C -0.7472 -0.5438 0.4103
C -1.2137 -1.2434 -0.7032
C -0.8012 -2.5452 -0.9550
C 0.0882 -3.1512 -0.0772
Cl 0.6111 -4.7747 -0.3825
C 0.5597 -2.4790 1.0411
C 0.1376 -1.1758 1.2803
H 0.7911 2.7255 -2.0178
H 0.6388 0.9695 -1.9549
H 2.2330 1.7208 -1.9005
H 1.5302 0.9649 0.3855
H 1.7045 2.7069 0.3371
H -0.8053 2.9267 0.0640
H -1.3281 2.1783 2.1906
H -2.2483 1.0226 0.4194
H -1.9078 -0.7659 -1.3831
H -1.1613 -3.0867 -1.8171
H 1.2442 -2.9726 1.7152
H 0.4876 -0.6367 2.1489

Rotational constants (GHz): 1.768, 0.403, 0.383

### CC[C@@H]1N[C@H]1c1ccc(Cl)cc1, C10H12ClN

24
CC[C@@H]1N[C@H]1c1ccc(Cl)cc1
C 2.4061 2.0234 -1.1921
C 2.7395 0.8714 -0.2532
C 1.5312 0.3887 0.4977
N 1.5316 -0.9307 1.1329
C 0.6936 -0.7043 -0.0590
C -0.7766 -0.7468 0.1309
C -1.3403 -0.6831 1.4045
C -2.7195 -0.6891 1.5702
C -3.5380 -0.7626 0.4508
Cl -5.2594 -0.7757 0.6502
C -3.0000 -0.8346 -0.8261
C -1.6184 -0.8263 -0.9767
H 2.0179 2.8765 -0.6363
H 1.6491 1.7254 -1.9171
H 3.2884 2.3528 -1.7380
H 3.1548 0.0332 -0.8198
H 3.5068 1.1814 0.4598
H 1.0122 1.1375 1.0873
H 2.3690 -1.4352 0.8630
H 1.0457 -1.1243 -0.9953
H -0.6864 -0.6475 2.2647
H -3.1605 -0.6449 2.5551
H -3.6537 -0.8998 -1.6831
H -1.1931 -0.8853 -1.9704

Rotational constants (GHz): 2.309, 0.327, 0.309

### CSc1ccc(-c2ccc(N)cc2)cc1, C13H13NS

28
CSc1ccc(-c2ccc(N)cc2)cc1
C 4.9552 1.8942 -1.5234
S 4.7694 0.9087 -0.0350
C 3.0433 0.5766 -0.0041
C 2.5827 -0.2482 1.0278
C 1.2389 -0.5645 1.1295
C 0.3054 -0.0732 0.2089
C -1.1247 -0.4233 0.3132
C -1.8976 -0.6541 -0.8276
C -3.2409 -0.9867 -0.7356
C -3.8606 -1.0988 0.5100
N -5.1969 -1.4937 0.6084
C -3.0971 -0.8725 1.6563
C -1.7541 -0.5406 1.5550
C 0.7758 0.7509 -0.8128
C 2.1245 1.0755 -0.9249
H 4.6200 1.3473 -2.4017
H 4.4261 2.8411 -1.4430
H 6.0208 2.0906 -1.6129
H 3.2875 -0.6522 1.7426
H 0.9107 -1.2259 1.9202
H -1.4356 -0.5960 -1.8040
H -3.8122 -1.1764 -1.6354
H -5.7518 -1.2745 -0.2021
H -5.6544 -1.1956 1.4538
H -3.5607 -0.9529 2.6312
H -1.1905 -0.3474 2.4580
H 0.0755 1.1669 -1.5252
H 2.4414 1.7248 -1.7273

Rotational constants (GHz): 2.368, 0.197, 0.185

### C=CCc1cc(-c2ccc(F)cc2)on1, C12H10FNO

25
C=CCc1cc(-c2ccc(F)cc2)on1
C 4.4025 -1.4383 -0.5549
C 3.6065 -0.6850 -1.3110
C 3.1965 0.7152 -0.9608
C 1.7134 0.8334 -0.8094
C 0.8623 0.1150 0.0718
C -0.3788 0.5985 -0.2024
C -1.7056 0.3018 0.3255
C -2.8455 0.8738 -0.2433
C -4.1062 0.5813 0.2597
C -4.2074 -0.2861 1.3318
F -5.4226 -0.5733 1.8211
C -3.0984 -0.8693 1.9199
C -1.8449 -0.5684 1.4094
O -0.2960 1.5306 -1.1704
N 1.0384 1.6724 -1.5538
H 4.8121 -1.0626 0.3740
H 4.6703 -2.4428 -0.8473
H 3.2072 -1.0839 -2.2366
H 3.6805 1.0133 -0.0294
H 3.5075 1.4132 -1.7385
H 1.1424 -0.6475 0.7755
H -2.7423 1.5469 -1.0814
H -4.9995 1.0108 -0.1680
H -3.2243 -1.5392 2.7569
H -0.9681 -1.0097 1.8616

Rotational constants (GHz): 1.792, 0.245, 0.220